Conformers (calculated, isolated molecules, atoms numbered as in the SMILES, hydrogens last, ±0.004 eV)

CNc1c(S(C)(=O)=O)ccn1C

conformer: shape, relative energy (eV)
1: C1-N2-C3-C4 -109°; C3-C4-S5-C6 97°; hydrogen bond N2-H···O8 2.11 Å, 0.000
2: C1-N2-C3-C4 108°; C3-C4-S5-C6 105°; hydrogen bond N2-H···O7 2.11 Å, 0.006
3: C1-N2-C3-C4 -80°; C3-C4-S5-C6 -64°, 0.191

CNc1c(S)c[nH]c1OCC(C)=O

1: C1-N2-C3-C4 -132°; C3-C4-S5-H18 -85°; N7-C8-O9-C10 -95°; C8-O9-C10-C11 79°; O9-C10-C11-C12 178°; hydrogen bond N7-H···O13 2.26 Å, 0.000
2: C1-N2-C3-C4 -128°; C3-C4-S5-H18 -85°; N7-C8-O9-C10 -91°; C8-O9-C10-C11 81°; O9-C10-C11-C12 176°; hydrogen bond N7-H···O13 2.21 Å, 0.000
3: C1-N2-C3-C4 -121°; C3-C4-S5-H18 87°; N7-C8-O9-C10 -98°; C8-O9-C10-C11 78°; O9-C10-C11-C12 -179°; hydrogen bond N7-H···O13 2.29 Å, 0.002
4: C1-N2-C3-C4 75°; C3-C4-S5-H18 -81°; N7-C8-O9-C10 -158°; C8-O9-C10-C11 -82°; O9-C10-C11-C12 -15°, 0.042
5: C1-N2-C3-C4 -70°; C3-C4-S5-H18 -60°; N7-C8-O9-C10 -80°; C8-O9-C10-C11 83°; O9-C10-C11-C12 172°; hydrogen bond N7-H···O13 2.13 Å, 0.078